Conformers (computed, isolated molecules, atoms numbered as in the SMILES, hydrogens last, ±0.4 kJ/mol):

C=C(CC)[C@H]1C[C@@H](SCc2cc(N)on2)[C@H]2SCS[C@H](B(O)O)[C@H]21:

conformer: shape | energy above the lowest (kJ/mol)
- 1: C1-C2-C3-C4 14°; C1-C2-C5-C6 149°; C6-C7-S8-C9 -62°; C7-S8-C9-C10 -55°; S8-C9-C10-C11 -60°; C7 on C16 equatorial; B21 on C20 axial; C5 on C24 axial | 0.00
- 2: C1-C2-C3-C4 -5°; C1-C2-C5-C6 -41°; C6-C7-S8-C9 -62°; C7-S8-C9-C10 -56°; S8-C9-C10-C11 -61°; C7 on C16 equatorial; B21 on C20 axial; C5 on C24 axial | 10.87
- 3: C1-C2-C3-C4 -87°; C1-C2-C5-C6 148°; C6-C7-S8-C9 -157°; C7-S8-C9-C10 -48°; S8-C9-C10-C11 103°; C7 on C16 equatorial; B21 on C20 axial; C5 on C24 axial | 11.72
- 4: C1-C2-C3-C4 105°; C1-C2-C5-C6 -41°; C6-C7-S8-C9 177°; C7-S8-C9-C10 -178°; S8-C9-C10-C11 59°; C7 on C16 equatorial; B21 on C20 axial; C5 on C24 axial | 16.43
- 5: C1-C2-C3-C4 -88°; C1-C2-C5-C6 146°; C6-C7-S8-C9 59°; C7-S8-C9-C10 -71°; S8-C9-C10-C11 -48°; hydrogen bond O23-H···N15 2.04 Å | 18.38

C=C(CC)[C@H]1C[C@@H](SCc2cc(N)on2)[C@H]2SCS[C@H](B(O)O)[C@@H]21:

- 1: C1-C2-C3-C4 -104°; C1-C2-C5-C6 -92°; C6-C7-S8-C9 -154°; C7-S8-C9-C10 66°; S8-C9-C10-C11 69°; C7 on C16 equatorial; B21 on C20 axial; C5 on C24 equatorial | 0.00
- 2: C1-C2-C3-C4 0°; C1-C2-C5-C6 -55°; C6-C7-S8-C9 -67°; C7-S8-C9-C10 -59°; S8-C9-C10-C11 -60°; C7 on C16 equatorial; B21 on C20 axial; C5 on C24 equatorial | 12.33
- 3: C1-C2-C3-C4 -107°; C1-C2-C5-C6 -96°; C6-C7-S8-C9 60°; C7-S8-C9-C10 -175°; S8-C9-C10-C11 -62°; C7 on C16 equatorial; B21 on C20 axial; C5 on C24 equatorial | 18.07
- 4: C1-C2-C3-C4 86°; C1-C2-C5-C6 118°; C6-C7-S8-C9 60°; C7-S8-C9-C10 -167°; S8-C9-C10-C11 53°; C7 on C16 equatorial; B21 on C20 axial; C5 on C24 equatorial | 22.53

CNc1cnc([C@H]([C@H](N)O)C(CO)(CO)B(O)O)s1:

- 1: C1-N2-C3-C4 -12°; N5-C6-C7-C8 -143°; C6-C7-C8-N9 -76°; C7-C8-N9-H27 162°; C7-C8-O10-H29 -6°; hydrogen bond O10-H···O13 1.95 Å; hydrogen bond O13-H···O15 2.05 Å; hydrogen bond O15-H···N5 2.11 Å | 0.00
- 2: C1-N2-C3-C4 -159°; N5-C6-C7-C8 -114°; C6-C7-C8-N9 179°; C7-C8-N9-H27 176°; C7-C8-O10-H29 -36°; hydrogen bond O13-H···O15 2.06 Å; hydrogen bond O15-H···O18 2.23 Å | 22.70
- 3: C1-N2-C3-C4 -11°; N5-C6-C7-C8 -144°; C6-C7-C8-N9 57°; C7-C8-N9-H27 -42°; C7-C8-O10-H29 160°; hydrogen bond O15-H···O13 1.93 Å | 29.58